# Proton affinities, calculated (gas phase, 298.15 K, from a machine-learned potential, ±1.9 kJ/mol)

## CCN(N)c1ncno1

ion formed          atom  proton affinity (kJ/mol)
CCN(N)c1[nH+]cno1   N     916.9
CCN(N)c1nc[nH+]o1   N     879.1
CCN([NH3+])c1ncno1  N     849.0
CC[NH+](N)c1ncno1   N     819.5

## CCN(O)C1CCS1

ion formed         atom  proton affinity (kJ/mol)
CC[NH+](O)C1CCS1   N     909.6
CCN([OH2+])C1CCS1  O     809.2

## CCN1CCCC1Br

ion formed       atom  proton affinity (kJ/mol)
CC[NH+]1CCCC1Br  N     914.9

## CCN1CCCCCC1

ion formed       atom  proton affinity (kJ/mol)
CC[NH+]1CCCCCC1  N     986.9

## CCN1CCCN1

ion formed      atom  proton affinity (kJ/mol)
CC[NH+]1CCCN1   N     955.3
CCN1CCC[NH2+]1  N     940.9

## CCN1CCCNC1

ion formed       atom  proton affinity (kJ/mol)
CC[NH+]1CCCNC1   N     986.7
CCN1CCC[NH2+]C1  N     961.7

## CCN1CCSC1C

ion formed      atom  proton affinity (kJ/mol)
CC[NH+]1CCSC1C  N     951.7

## CCNCc1cocn1

ion formed        atom  proton affinity (kJ/mol)
CC[NH2+]Cc1cocn1  N     961.3
CCNCc1coc[nH+]1   N     919.7